**Enthalpies of isomers of C6H10BNO5 (calculated, isolated molecules, 298.15 K, ±0.2 kcal/mol)**

isomer: ΔH relative to the lowest isomer listed (kcal/mol)
COC[C@H]1C(=O)NC(=O)[C@H]1B(O)O: 0.0
COC[C@H]1C(=O)NC(=O)[C@@H]1B(O)O: 0.3